Geometry (calculated, gas phase, Å, at the energy minimum)

13
C4H5F3S
C 0.102 0.315 0.947
C -1.163 -0.378 1.385
F -2.185 -0.130 0.562
F -1.006 -1.708 1.433
H 1.402 -1.003 -2.849
C 0.567 -0.141 -0.400
H 0.838 -1.184 -0.504
H -0.099 1.385 0.951
H 0.848 0.106 1.715
F -1.531 0.021 2.608
C 0.655 0.686 -1.443
H 0.382 1.730 -1.341
S 1.189 0.301 -3.062
SMILES: FC(F)(F)C/C=C/S

24
C9H9N3O2S
N 3.051 2.020 2.250
H 1.881 2.065 -2.135
C 0.604 0.223 0.426
H 3.286 2.852 -0.250
H -4.147 -1.388 1.003
C -1.190 -1.202 -0.309
H 3.959 2.390 2.040
N 1.391 0.648 1.455
C 1.744 1.673 -1.136
C 2.520 2.104 -0.105
S -2.417 -2.415 0.047
O -2.171 -2.908 1.364
C -1.063 -0.736 -1.635
H -1.704 -1.137 -2.406
O -2.515 -3.285 -1.081
C -0.385 -0.750 0.705
H -4.501 -1.961 -0.540
C -0.108 0.205 -1.916
H 3.004 1.445 3.075
C 0.737 0.700 -0.897
N -3.810 -1.539 0.064
H -0.484 -1.130 1.711
C 2.304 1.552 1.195
H 0.014 0.575 -2.925
SMILES: Nc1ccc2ccc(S(N)(=O)=O)cc2n1

46
C18H23F2O2P
H 0.885 1.815 1.211
C 2.644 2.547 -0.529
H -1.959 0.466 -1.585
C 0.470 2.080 -1.697
H 3.756 -1.142 2.096
H -3.626 3.246 3.497
H 3.426 2.197 0.143
H -0.213 -0.510 1.402
H 0.662 -2.686 -2.489
H 0.518 -4.446 -2.583
C 1.573 1.512 -0.799
H -0.300 2.560 -1.093
H -0.849 -3.435 -3.051
H 1.566 -2.765 -0.026
C -1.034 -0.008 -1.915
O -1.353 1.008 0.638
C -2.522 -1.821 0.115
H 0.575 -1.099 -0.992
C -1.280 -1.953 -0.371
H 1.463 -4.530 0.079
C -1.593 1.445 1.879
H 2.084 0.706 -1.334
O -2.673 2.243 1.949
H 0.739 -3.534 1.342
F 2.094 3.667 0.017
C -2.798 2.602 3.269
H 0.675 0.497 -3.120
C -0.423 -0.745 -0.713
H -1.668 2.151 5.061
P -0.673 -3.658 -0.634
C 1.086 0.963 0.555
H -3.116 -2.697 0.340
C 0.929 -3.599 0.271
H -1.321 -0.765 -2.647
C -1.006 1.272 3.092
C 2.139 0.155 1.175
H 0.911 2.854 -2.326
C -0.140 1.015 -2.603
C -1.814 2.040 4.002
C -0.020 -3.527 -2.350
H -0.127 0.696 3.317
H -2.967 -0.851 0.298
H -0.729 1.507 -3.380
C 2.998 -0.539 1.660
F 3.234 2.926 -1.695
C -0.222 0.139 0.524
SMILES: C#C[C@@H]1[C@@H](Oc2ccco2)[C@@H](C(=C)P(C)C)CCC[C@H]1C(F)F

46
C18H23F2O2P
P -0.774 1.026 -3.320
H 1.479 0.240 0.224
C -1.647 -0.892 3.407
H -1.055 2.954 -0.641
H 2.654 -4.946 1.046
H -1.929 -0.672 1.342
C -0.421 0.923 -0.542
H 2.056 2.369 3.784
C 0.389 1.347 -4.697
C -2.016 1.287 2.272
H 2.012 1.998 -2.813
H 4.186 -3.059 -0.198
C 1.133 -2.241 0.034
C 0.844 0.871 2.587
C -0.859 2.225 0.147
H -0.111 1.084 -5.629
H -1.410 1.850 2.985
O 0.219 -1.317 -0.287
C 2.343 -3.999 0.643
C 0.423 -0.015 0.313
C -1.418 -0.112 2.131
H -1.151 -0.460 4.277
F -2.977 -0.978 3.679
C 3.138 -3.092 0.030
O 2.410 -2.001 -0.359
H -3.012 1.193 2.705
H -0.043 2.630 0.749
H -1.412 -1.095 -4.290
H -2.512 3.068 1.218
C 1.021 -3.438 0.657
C -0.839 -0.811 -3.408
H 0.643 2.405 -4.741
H 0.120 -3.850 1.072
C 0.092 -0.118 1.812
H 2.087 1.916 -0.978
C -2.134 2.074 0.972
F -1.202 -2.173 3.266
C 0.287 1.224 -1.855
H 0.160 -1.243 -3.463
H -1.342 -1.211 -2.529
H -2.893 1.607 0.337
C 1.489 1.668 3.223
H 1.302 0.758 -4.607
H 0.486 -1.096 2.104
H -1.336 0.367 -0.774
C 1.523 1.735 -1.887
SMILES: C#C[C@@H]1[C@@H](Oc2ccco2)[C@H](C(=C)P(C)C)CCC[C@@H]1C(F)F

46
C18H23F2O2P
F 2.749 -0.969 3.198
C -0.680 -2.280 0.441
C -1.967 -0.740 -1.959
C -0.135 -1.050 -0.297
H 2.187 -0.477 1.358
C -0.463 0.391 1.918
H 2.331 -0.202 -3.834
H 0.950 -1.184 -0.359
C -0.426 -1.272 -4.539
H 1.243 -2.809 1.230
H -0.890 -2.002 3.258
C -0.347 0.307 0.382
O 0.790 1.098 -0.048
H 1.031 0.845 -3.211
P 0.509 -1.547 -2.989
H -0.746 -3.081 -0.298
H -2.653 -0.503 -1.153
C 0.210 -2.759 1.585
H -0.242 1.440 2.143
C 0.604 4.635 0.091
C 1.937 -0.236 2.388
C -0.679 -1.010 -1.720
H -0.069 -3.785 1.833
H -0.964 4.784 -1.492
H -2.383 -0.753 -2.956
H 0.259 -1.407 -5.375
F 2.264 1.072 2.595
C 0.593 2.422 -0.062
H -4.026 -0.144 2.891
H 2.138 0.034 -2.094
C 1.602 -0.067 -3.035
C 0.128 -1.945 2.869
H -1.222 -2.008 -4.637
H -0.850 -0.268 -4.588
H 1.930 3.322 1.383
O -0.309 2.889 -0.964
C -3.010 -0.001 2.617
C 0.492 -0.463 2.780
C -0.290 4.251 -0.848
H -1.698 -2.094 0.790
C -1.855 0.169 2.315
H 0.776 -2.400 3.618
H 0.823 5.647 0.382
H -1.245 0.773 -0.020
C 1.184 3.433 0.619
H 0.419 -0.059 3.794
SMILES: C#C[C@@H]1[C@@H](Oc2ccco2)[C@H](C(=C)P(C)C)CCC[C@H]1C(F)F

22
C7H13NS
C -0.833 0.591 -0.090
H -1.266 -1.734 0.251
H -1.122 -0.699 2.515
C 0.712 -0.400 -1.887
C -0.331 0.031 2.319
H -1.831 1.426 1.632
H -1.225 1.366 -0.749
H 1.110 1.232 -0.606
C 0.602 0.265 -0.520
N 0.026 0.389 -2.907
S -2.009 -0.784 -0.332
H -0.168 1.963 1.395
H 1.770 -0.452 -2.149
C 1.299 -0.563 0.525
H 2.189 -1.097 0.210
H 1.432 -1.311 2.473
C 0.881 -0.677 1.788
H -0.969 0.209 -2.855
H 0.344 -1.429 -1.818
C -0.832 1.095 1.350
H -0.097 0.485 3.283
H 0.318 0.093 -3.828
SMILES: NC[C@@H]1C=CCC[C@@H]1S